Reaction energies, computed (isolated molecules, 298.15 K, ±0.8 kcal/mol)

| reaction | type | reaction enthalpy (kcal/mol) | Gibbs energy of reaction (kcal/mol) | log10 K |
| --- | --- | --- | --- | --- |
| CP(C)C(O)(O)C[N+](=O)[O-] + methane (C) → CC[N+](=O)[O-] + CP(C)C(O)O | exchange of groups with methane | 6.3 | 2.9 | -2.1 |
| CP(C)C(O)(O)C[N+](=O)[O-] → CP(C)C(O)=C[N+](=O)[O-] + water (O) | loss of water | 7.0 | -4.2 | 3.1 |
| CP(C)C(O)(O)C[N+](=O)[O-] + 3 hydrogen ([H][H]) → CP(C)C(O)(O)CN + 2 water (O) | reduction of the nitro group with hydrogen | -106.7 | -103.3 | 75.7 |
| CP(C)C(O)(O)C[N+](=O)[O-] + methane (C) → CP(C)C(C)(O)O + nitromethane (C[N+](=O)[O-]) | exchange of groups with methane | 3.6 | 0.4 | -0.3 |
| CP(C)C(O)(O)C[N+](=O)[O-] + chlorine (ClCl) → CP(C)C(O)(O)C(Cl)[N+](=O)[O-] + hydrogen chloride (Cl) | chlorination of a saturated carbon | -22.7 | -21.7 | 15.9 |
| CP(C)C(O)(O)C[N+](=O)[O-] + chlorine (ClCl) → CP(CCl)C(O)(O)C[N+](=O)[O-] + hydrogen chloride (Cl) | chlorination of a saturated carbon | -26.6 | -25.6 | 18.8 |
| CP(C)C(O)(O)Cc1ccc(N)cc1 + chlorine (ClCl) → CP(C)C(O)(O)Cc1ccc(N)c(Cl)c1 + hydrogen chloride (Cl) | chlorination of the aromatic ring | -30.6 | -29.7 | 21.7 |
| CP(C)C(O)(O)Cc1ccc(N)cc1 + methane (C) → CP(C)C(C)(O)O + Cc1ccc(N)cc1 | exchange of groups with methane | 4.4 | 1.0 | -0.7 |
| CP(C)C(O)(O)Cc1ccc(N)cc1 + methane (C) → CCc1ccc(N)cc1 + CP(C)C(O)O | exchange of groups with methane | 9.1 | 5.6 | -4.1 |
| CP(C)C(O)(O)Cc1ccc(N)cc1 + chlorine (ClCl) → CP(C)C(O)(O)C(Cl)c1ccc(N)cc1 + hydrogen chloride (Cl) | chlorination of a saturated carbon | -27.8 | -26.7 | 19.6 |
| CP(C)C(O)(O)Cc1ccc(N)cc1 + nitric acid (O[N+](=O)[O-]) → CP(C)C(O)(O)Cc1ccc(N)cc1[N+](=O)[O-] + water (O) | nitration of the aromatic ring with nitric acid | -28.8 | -26.6 | 19.5 |
| CP(C)C(O)(O)Cc1ccc(N)cc1 → CP(C)C(O)=Cc1ccc(N)cc1 + water (O) | loss of water | 11.0 | -0.6 | 0.5 |
| CP(C)C(O)(O)Cc1ccc(N)cc1 + nitric acid (O[N+](=O)[O-]) → CP(C)C(O)(O)Cc1ccc(N)c([N+](=O)[O-])c1 + water (O) | nitration of the aromatic ring with nitric acid | -31.9 | -30.0 | 22.0 |
| CP(C)C(O)(O)Cc1ccc(N)cc1 + chlorine (ClCl) → CP(C)C(O)(O)Cc1ccc(N)cc1Cl + hydrogen chloride (Cl) | chlorination of the aromatic ring | -29.4 | -28.6 | 20.9 |